## Electron affinities of radicals (calculated, isolated molecules, 298.15 K, from a machine-learned potential, ±1.9 kJ/mol)

| radical | anion | electron affinity (kJ/mol) |
| --- | --- | --- |
| [C]#CC=CC=CC=C | [C-]#CC=CC=CC=C | 301 |